A relaxed molecule, calculated positions (Å). Atoms in the order of the SMILES, hydrogens last

## CCCOCOCc1ccc(Cl)cc1

C1: at (-3.023, 0.024, -1.965)
C2: at (-3.575, 0.745, -0.745)
C3: at (-2.497, 1.449, 0.047)
O4: at (-1.616, 0.465, 0.576)
C5: at (-0.528, 1.016, 1.252)
O6: at (0.359, 1.697, 0.404)
C7: at (0.939, 0.853, -0.585)
C8: at (1.825, -0.211, 0.005)
C9: at (2.880, 0.144, 0.846)
C10: at (3.707, -0.824, 1.396)
C11: at (3.476, -2.161, 1.096)
Cl12: at (4.509, -3.375, 1.777)
C13: at (2.433, -2.541, 0.267)
C14: at (1.608, -1.557, -0.271)
H15: at (-2.523, 0.726, -2.635)
H16: at (-3.816, -0.466, -2.527)
H17: at (-2.300, -0.734, -1.669)
H18: at (-4.087, 0.039, -0.089)
H19: at (-4.311, 1.492, -1.050)
H20: at (-2.928, 2.023, 0.875)
H21: at (-1.940, 2.139, -0.592)
H22: at (-0.033, 0.179, 1.747)
H23: at (-0.851, 1.763, 1.980)
H24: at (1.518, 1.523, -1.219)
H25: at (0.158, 0.390, -1.192)
H26: at (3.045, 1.187, 1.077)
H27: at (4.525, -0.554, 2.048)
H28: at (2.266, -3.586, 0.053)
H29: at (0.781, -1.844, -0.907)

Bonds of each atom but hydrogen, with their lengths:
C1: C2 1.521, H15 1.092, H16 1.088, H17 1.089
C2: C1 1.521, C3 1.512, H18 1.091, H19 1.092
C3: C2 1.512, O4 1.423, H20 1.096, H21 1.093
O4: C3 1.423, C5 1.394
C5: O4 1.394, O6 1.403, H22 1.091, H23 1.092
O6: C5 1.403, C7 1.424
C7: O6 1.424, C8 1.505, H24 1.089, H25 1.092
C8: C7 1.505, C9 1.395, C14 1.391
C9: C8 1.395, C10 1.387, H26 1.081
C10: C9 1.387, C11 1.390, H27 1.080
C11: C10 1.390, Cl12 1.733, C13 1.385
Cl12: C11 1.733
C13: C11 1.385, C14 1.392, H28 1.080
C14: C8 1.391, C13 1.392, H29 1.082

Aromatic bonds: C8:C9, C8:C14, C9:C10, C10:C11, C11:C13, C13:C14